Bond dissociation enthalpy by substituent (computed, gas phase, 298.15 K, ±0.02 eV)

{"substituent": "tert-butyl", "molecule": "CC(C)(C)CNc1cccc(Cl)c1", "product": "CC(C)(C)C[NH] + Clc1c[c]ccc1", "bond_dissociation_enthalpy_ev": 4.341}
{"substituent": "carbamoyl", "molecule": "NC(=O)CNc1cccc(Cl)c1", "product": "[NH]CC(N)=O + Clc1c[c]ccc1", "bond_dissociation_enthalpy_ev": 4.350}
{"substituent": "hydroxymethyl", "molecule": "OCCNc1cccc(Cl)c1", "product": "[NH]CCO + Clc1c[c]ccc1", "bond_dissociation_enthalpy_ev": 4.354}
{"substituent": "methylthio", "molecule": "CSCNc1cccc(Cl)c1", "product": "CSC[NH] + Clc1c[c]ccc1", "bond_dissociation_enthalpy_ev": 4.355}
{"substituent": "amino", "molecule": "NCNc1cccc(Cl)c1", "product": "[NH]CN + Clc1c[c]ccc1", "bond_dissociation_enthalpy_ev": 4.373}
{"substituent": "trifluoromethyl", "molecule": "FC(F)(F)CNc1cccc(Cl)c1", "product": "[NH]CC(F)(F)F + Clc1c[c]ccc1", "bond_dissociation_enthalpy_ev": 4.375}
{"substituent": "isopropyl", "molecule": "CC(C)CNc1cccc(Cl)c1", "product": "CC(C)C[NH] + Clc1c[c]ccc1", "bond_dissociation_enthalpy_ev": 4.378}
{"substituent": "ethyl", "molecule": "CCCNc1cccc(Cl)c1", "product": "CCC[NH] + Clc1c[c]ccc1", "bond_dissociation_enthalpy_ev": 4.380}
{"substituent": "methyl", "molecule": "CCNc1cccc(Cl)c1", "product": "CC[NH] + Clc1c[c]ccc1", "bond_dissociation_enthalpy_ev": 4.385}
{"substituent": "H", "molecule": "CNc1cccc(Cl)c1", "product": "C[NH] + Clc1c[c]ccc1", "bond_dissociation_enthalpy_ev": 4.386}
{"substituent": "ethynyl", "molecule": "C#CCNc1cccc(Cl)c1", "product": "C#CC[NH] + Clc1c[c]ccc1", "bond_dissociation_enthalpy_ev": 4.390}
{"substituent": "mercapto", "molecule": "SCNc1cccc(Cl)c1", "product": "[NH]CS + Clc1c[c]ccc1", "bond_dissociation_enthalpy_ev": 4.391}
{"substituent": "cyano", "molecule": "N#CCNc1cccc(Cl)c1", "product": "N#CC[NH] + Clc1c[c]ccc1", "bond_dissociation_enthalpy_ev": 4.393}
{"substituent": "carboxy", "molecule": "O=C(O)CNc1cccc(Cl)c1", "product": "[NH]CC(=O)O + Clc1c[c]ccc1", "bond_dissociation_enthalpy_ev": 4.395}
{"substituent": "hydroxy", "molecule": "OCNc1cccc(Cl)c1", "product": "[NH]CO + Clc1c[c]ccc1", "bond_dissociation_enthalpy_ev": 4.395}
{"substituent": "dimethylamino", "molecule": "CN(C)CNc1cccc(Cl)c1", "product": "CN(C)C[NH] + Clc1c[c]ccc1", "bond_dissociation_enthalpy_ev": 4.396}
{"substituent": "methoxycarbonyl", "molecule": "COC(=O)CNc1cccc(Cl)c1", "product": "COC(=O)C[NH] + Clc1c[c]ccc1", "bond_dissociation_enthalpy_ev": 4.401}
{"substituent": "vinyl", "molecule": "C=CCNc1cccc(Cl)c1", "product": "C=CC[NH] + Clc1c[c]ccc1", "bond_dissociation_enthalpy_ev": 4.404}
{"substituent": "cyclopropyl", "molecule": "Clc1cccc(NCC2CC2)c1", "product": "Clc1c[c]ccc1 + [NH]CC1CC1", "bond_dissociation_enthalpy_ev": 4.404}
{"substituent": "nitro", "molecule": "O=[N+]([O-])CNc1cccc(Cl)c1", "product": "[NH]C[N+](=O)[O-] + Clc1c[c]ccc1", "bond_dissociation_enthalpy_ev": 4.406}
{"substituent": "phenyl", "molecule": "Clc1cccc(NCc2ccccc2)c1", "product": "Clc1c[c]ccc1 + [NH]Cc1ccccc1", "bond_dissociation_enthalpy_ev": 4.413}
{"substituent": "methylsulfonyl", "molecule": "CS(=O)(=O)CNc1cccc(Cl)c1", "product": "CS(=O)(=O)C[NH] + Clc1c[c]ccc1", "bond_dissociation_enthalpy_ev": 4.415}
{"substituent": "formyl", "molecule": "O=CCNc1cccc(Cl)c1", "product": "[NH]CC=O + Clc1c[c]ccc1", "bond_dissociation_enthalpy_ev": 4.417}
{"substituent": "aminomethyl", "molecule": "NCCNc1cccc(Cl)c1", "product": "[NH]CCN + Clc1c[c]ccc1", "bond_dissociation_enthalpy_ev": 4.417}
{"substituent": "acetyl", "molecule": "CC(=O)CNc1cccc(Cl)c1", "product": "CC(=O)C[NH] + Clc1c[c]ccc1", "bond_dissociation_enthalpy_ev": 4.426}
{"substituent": "fluoro", "molecule": "FCNc1cccc(Cl)c1", "product": "[NH]CF + Clc1c[c]ccc1", "bond_dissociation_enthalpy_ev": 4.428}
{"substituent": "methoxy", "molecule": "COCNc1cccc(Cl)c1", "product": "COC[NH] + Clc1c[c]ccc1", "bond_dissociation_enthalpy_ev": 4.429}
{"substituent": "benzyl", "molecule": "Clc1cccc(NCCc2ccccc2)c1", "product": "Clc1c[c]ccc1 + [NH]CCc1ccccc1", "bond_dissociation_enthalpy_ev": 4.445}
{"substituent": "acetamido", "molecule": "CC(=O)NCNc1cccc(Cl)c1", "product": "CC(=O)NC[NH] + Clc1c[c]ccc1", "bond_dissociation_enthalpy_ev": 4.452}
{"substituent": "chloro", "molecule": "ClCNc1cccc(Cl)c1", "product": "[NH]CCl + Clc1c[c]ccc1", "bond_dissociation_enthalpy_ev": 4.460}
{"substituent": "bromo", "molecule": "Clc1cccc(NCBr)c1", "product": "Clc1c[c]ccc1 + [NH]CBr", "bond_dissociation_enthalpy_ev": 4.495}
{"substituent": "acetoxy", "molecule": "CC(=O)OCNc1cccc(Cl)c1", "product": "CC(=O)OC[NH] + Clc1c[c]ccc1", "bond_dissociation_enthalpy_ev": 4.539}